## Calculated tautomers (gas phase, 298.15 K, ±0.4 kcal/mol)

| tautomer A | tautomer B | ΔH (A to B) (kcal/mol) | ΔG (A to B) (kcal/mol) |
| --- | --- | --- | --- |
| CC(=N)OCC(C)=O | CC(=N)OC=C(C)O | 9.2 | 9.3 |
| CC(=N)OCC(C)=O | C=C(O)COC(C)=N | 8.3 | 9.3 |